**Conformers (calculated, isolated molecules, atoms numbered as in the SMILES, hydrogens last, from a machine-learned potential, ±0.4 kJ/mol)**

CN(C)[C@H]1C[C@H]2C[C@@](P(C)C)(C(C)(C)C)C[C@@H]21:

{"conformer": "1", "shape": "C1-N2-C4-C5 -169°; C7-C8-P9-C10 -52°; C7-C8-C12-C13 68°", "relative_energy_kj_per_mol": 0.00}
{"conformer": "2", "shape": "C1-N2-C4-C5 -61°; C7-C8-P9-C10 -152°; C7-C8-C12-C13 68°", "relative_energy_kj_per_mol": 6.69}
{"conformer": "3", "shape": "C1-N2-C4-C5 68°; C7-C8-P9-C10 58°; C7-C8-C12-C13 -52°", "relative_energy_kj_per_mol": 7.20}
{"conformer": "4", "shape": "C1-N2-C4-C5 72°; C7-C8-P9-C10 -153°; C7-C8-C12-C13 68°", "relative_energy_kj_per_mol": 8.42}

CN(C)[C@H]1C[C@H]2C[C@H]3CNC[C@H]3C[C@@H]2C[C@H]1O:

{"conformer": "1", "shape": "C1-N2-C4-C5 168°; C15-C16-O17-H43 157°; N2 on C4 equatorial; C7 on C6 equatorial; C13 on C14 equatorial; O17 on C16 axial; C5 on C6 equatorial; C9 on C8 equatorial; C11 on C12 axial; C15 on C14 equatorial; hydrogen bond O17-H···N2 2.14 Å", "relative_energy_kj_per_mol": 0.00}
{"conformer": "2", "shape": "C1-N2-C4-C5 46°; C15-C16-O17-H43 157°; N2 on C4 equatorial; C7 on C6 equatorial; C13 on C14 equatorial; O17 on C16 axial; C5 on C6 equatorial; C9 on C8 equatorial; C11 on C12 axial; C15 on C14 equatorial; hydrogen bond O17-H···N2 2.14 Å", "relative_energy_kj_per_mol": 0.50}
{"conformer": "3", "shape": "C1-N2-C4-C5 -25°; C15-C16-O17-H43 -173°; N2 on C4 equatorial; C7 on C6 equatorial; C13 on C14 equatorial; O17 on C16 axial; C5 on C6 equatorial; C9 on C8 equatorial; C11 on C12 axial; C15 on C14 equatorial", "relative_energy_kj_per_mol": 15.87}

CN(C)[C@H]1C[C@H]2C[C@H]3CNC[C@@H]3C[C@H]2C[C@H]1O:

{"conformer": "1", "shape": "C1-N2-C4-C5 169°; C15-C16-O17-H43 148°; hydrogen bond O17-H···N2 2.00 Å", "relative_energy_kj_per_mol": 0.00}
{"conformer": "2", "shape": "C1-N2-C4-C5 169°; C15-C16-O17-H43 148°; hydrogen bond O17-H···N2 2.00 Å", "relative_energy_kj_per_mol": 0.53}
{"conformer": "3", "shape": "C1-N2-C4-C5 -72°; C15-C16-O17-H43 -175°", "relative_energy_kj_per_mol": 19.84}
{"conformer": "4", "shape": "C1-N2-C4-C5 -174°; C15-C16-O17-H43 -62°", "relative_energy_kj_per_mol": 24.55}

CN(C)[C@H]1C[C@H]2CCC[C@H](C(=O)O)[C@H]2O1:

{"conformer": "1", "shape": "C1-N2-C4-C5 -61°; C9-C10-C11-O12 10°; C10-C11-O13-H33 6°; C5 on C6 axial; C11 on C10 equatorial; O15 on C14 equatorial; hydrogen bond O13-H···O15 1.78 Å", "relative_energy_kj_per_mol": 0.00}
{"conformer": "2", "shape": "C1-N2-C4-C5 -173°; C9-C10-C11-O12 -80°; C10-C11-O13-H33 -177°; C5 on C6 axial; C11 on C10 equatorial; O15 on C14 equatorial", "relative_energy_kj_per_mol": 4.05}
{"conformer": "3", "shape": "C1-N2-C4-C5 170°; C9-C10-C11-O12 113°; C10-C11-O13-H33 -180°; C5 on C6 axial; C11 on C10 equatorial; O15 on C14 equatorial", "relative_energy_kj_per_mol": 5.07}
{"conformer": "4", "shape": "C1-N2-C4-C5 74°; C9-C10-C11-O12 10°; C10-C11-O13-H33 6°; C5 on C6 axial; C11 on C10 equatorial; O15 on C14 equatorial; hydrogen bond O13-H···O15 1.80 Å", "relative_energy_kj_per_mol": 12.54}